Calculated vibrations (isolated molecules, harmonic)

**CN(C)C[P@H]CC(=O)O, C5H12NO2P**

Frequencies (harmonic, cm-1): 59, 88, 113, 129, 194, 221, 246, 252, 305, 378, 417, 431, 442, 559, 666, 702, 740, 805, 824, 860, 906, 932, 945, 987, 1057, 1066, 1127, 1132, 1161, 1204, 1231, 1286, 1297, 1306, 1334, 1445, 1447, 1466, 1482, 1490, 1494, 1506, 1511, 1519, 1822, 2410, 2968, 2981, 2983, 3046, 3080, 3091, 3098, 3134, 3134, 3141, 3152
Zero-point energy: 109.8 kcal/mol
Entropy at 298.15 K (vibrations below 60 cm^-1 counted as 60): 421.6 J/(mol K)
Rotational constants (GHz): 1.953, 0.952, 0.765

**CC(=O)O[C@H]1C[C@@H](C(=O)O)CO1, C7H10O5**

Frequencies (harmonic, cm-1): 34, 55, 79, 94, 116, 138, 216, 226, 274, 359, 420, 442, 498, 574, 602, 615, 642, 690, 767, 798, 821, 881, 949, 974, 991, 998, 1013, 1041, 1074, 1079, 1099, 1166, 1176, 1213, 1248, 1254, 1286, 1308, 1334, 1344, 1380, 1403, 1414, 1418, 1482, 1488, 1489, 1532, 1795, 1816, 3063, 3069, 3091, 3101, 3137, 3141, 3154, 3166, 3181, 3771
Zero-point energy: 110.1 kcal/mol
Entropy at 298.15 K (vibrations below 60 cm^-1 counted as 60): 449.3 J/(mol K)
Rotational constants (GHz): 1.363, 0.803, 0.620

**O=C(C[C@H]1CSCO[C@H]1/N=N/c1ccoc1)C1CCCCC1, C16H22N2O3S**

Frequencies (harmonic, cm-1): 17, 25, 35, 46, 62, 67, 94, 114, 127, 131, 148, 194, 234, 237, 257, 287, 288, 317, 341, 349, 382, 407, 438, 442, 451, 465, 504, 510, 568, 611, 642, 653, 662, 729, 738, 750, 753, 784, 795, 803, 825, 851, 863, 878, 879, 879, 900, 910, 919, 937, 942, 980, 993, 1016, 1029, 1038, 1053, 1064, 1072, 1087, 1096, 1101, 1112, 1125, 1132, 1157, 1174, 1198, 1205, 1217, 1230, 1246, 1259, 1265, 1287, 1290, 1300, 1304, 1311, 1323, 1331, 1346, 1346, 1364, 1369, 1375, 1384, 1386, 1390, 1403, 1416, 1430, 1465, 1473, 1483, 1486, 1491, 1492, 1497, 1510, 1551, 1558, 1621, 1759, 2993, 2994, 3008, 3010, 3016, 3020, 3024, 3034, 3039, 3040, 3055, 3073, 3076, 3078, 3082, 3097, 3109, 3115, 3141, 3274, 3291, 3296
Zero-point energy: 231.2 kcal/mol
Entropy at 298.15 K (vibrations below 60 cm^-1 counted as 60): 619.0 J/(mol K)
Rotational constants (GHz): 0.295, 0.202, 0.136

**C#Cc1cccc(NC(C)=O)c1C(C)=O, C12H11NO2**

Frequencies (harmonic, cm-1): 34, 43, 52, 76, 104, 138, 154, 176, 202, 256, 260, 314, 327, 360, 395, 430, 480, 508, 542, 586, 600, 603, 624, 633, 638, 662, 732, 755, 771, 798, 821, 915, 932, 983, 1008, 1012, 1040, 1057, 1060, 1069, 1128, 1195, 1247, 1268, 1275, 1316, 1323, 1398, 1404, 1435, 1470, 1480, 1487, 1494, 1497, 1568, 1620, 1635, 1707, 1763, 2160, 3054, 3063, 3128, 3145, 3164, 3171, 3196, 3215, 3257, 3458, 3524
Zero-point energy: 126.4 kcal/mol
Entropy at 298.15 K (vibrations below 60 cm^-1 counted as 60): 505.1 J/(mol K)
Rotational constants (GHz): 1.049, 0.438, 0.317